Vibrations (calculated, gas phase, harmonic):

C#C[C@H]1[C@@H]2NC[C@H]3CCCC[C@H]3[C@@H]2[C@@]1(F)CC(=O)c1nncs1, C17H20FN3OS

Vibrational wavenumbers, cm⁻¹: 25, 29, 43, 66, 79, 94, 101, 134, 149, 152, 174, 184, 202, 233, 266, 288, 309, 324, 347, 369, 396, 402, 437, 451, 468, 479, 485, 520, 554, 580, 591, 606, 634, 650, 658, 668, 682, 701, 755, 784, 796, 804, 812, 832, 844, 870, 884, 895, 923, 927, 938, 974, 982, 998, 1019, 1036, 1049, 1056, 1065, 1070, 1074, 1088, 1106, 1115, 1128, 1132, 1159, 1166, 1189, 1204, 1223, 1236, 1252, 1262, 1276, 1282, 1285, 1309, 1316, 1327, 1332, 1336, 1346, 1348, 1361, 1367, 1377, 1386, 1390, 1398, 1401, 1420, 1427, 1460, 1476, 1489, 1491, 1494, 1497, 1499, 1508, 1747, 2173, 3003, 3011, 3014, 3018, 3026, 3028, 3030, 3057, 3060, 3070, 3071, 3072, 3077, 3083, 3095, 3121, 3135, 3243, 3460, 3516
Zero-point energy: 920.4 kJ/mol
Entropy at 298.15 K (vibrations below 60 cm^-1 counted as 60): 610.5 J/(mol K)
Rotational constants (GHz): 0.314, 0.237, 0.166

FC[C@H]1O[C@H]1C1CCC1, C7H11FO

Vibrational wavenumbers, cm⁻¹: 34, 48, 130, 150, 214, 300, 366, 387, 484, 530, 644, 785, 787, 828, 892, 918, 937, 956, 988, 1007, 1030, 1063, 1084, 1110, 1139, 1185, 1207, 1210, 1245, 1256, 1258, 1260, 1274, 1286, 1292, 1335, 1391, 1444, 1484, 1493, 1511, 1523, 1531, 3056, 3059, 3070, 3075, 3090, 3109, 3121, 3126, 3130, 3137, 3147
Zero-point energy: 449.3 kJ/mol
Entropy at 298.15 K (vibrations below 60 cm^-1 counted as 60): 392.0 J/(mol K)
Rotational constants (GHz): 2.792, 1.015, 0.815

C[S@](=O)/C=C\CO, C4H8O2S

Vibrational wavenumbers, cm⁻¹: 45, 101, 203, 213, 227, 270, 343, 402, 501, 612, 677, 698, 750, 782, 893, 950, 960, 983, 1015, 1076, 1120, 1220, 1259, 1334, 1374, 1403, 1458, 1471, 1474, 1491, 1669, 2996, 3048, 3078, 3140, 3156, 3165, 3176, 3630
Zero-point energy: 313.2 kJ/mol
Entropy at 298.15 K (vibrations below 60 cm^-1 counted as 60): 372.6 J/(mol K)
Rotational constants (GHz): 4.251, 1.591, 1.272

NS(=O)(=O)[C@]1(C#Cc2ncc[nH]2)CCOC1, C9H11N3O3S

Vibrational wavenumbers, cm⁻¹: 6, 32, 47, 62, 82, 134, 159, 178, 201, 245, 281, 293, 321, 358, 376, 424, 461, 500, 518, 548, 553, 556, 591, 636, 642, 652, 719, 754, 759, 855, 879, 880, 918, 931, 961, 982, 992, 1034, 1076, 1085, 1107, 1119, 1131, 1135, 1176, 1188, 1192, 1250, 1255, 1294, 1305, 1344, 1370, 1400, 1406, 1418, 1450, 1489, 1495, 1508, 1526, 1577, 1586, 2305, 3030, 3034, 3091, 3138, 3150, 3152, 3265, 3289, 3541, 3659, 3673
Zero-point energy: 542.7 kJ/mol
Entropy at 298.15 K (vibrations below 60 cm^-1 counted as 60): 518.7 J/(mol K)
Rotational constants (GHz): 0.895, 0.260, 0.231

CC(C)C1=C[C@H](C(C)(C)C)C1, C11H20

Vibrational wavenumbers, cm⁻¹: 42, 59, 72, 158, 209, 213, 224, 230, 258, 263, 275, 289, 319, 354, 370, 390, 440, 484, 501, 519, 671, 707, 837, 866, 887, 930, 943, 948, 952, 958, 968, 975, 988, 1015, 1049, 1054, 1094, 1124, 1134, 1167, 1204, 1211, 1220, 1239, 1262, 1286, 1304, 1338, 1358, 1380, 1398, 1401, 1402, 1418, 1427, 1475, 1487, 1490, 1491, 1495, 1497, 1508, 1510, 1511, 1517, 1522, 1676, 3004, 3019, 3021, 3024, 3030, 3032, 3033, 3047, 3096, 3096, 3099, 3100, 3102, 3104, 3105, 3108, 3113, 3114, 3116, 3183
Zero-point energy: 744.7 kJ/mol
Entropy at 298.15 K (vibrations below 60 cm^-1 counted as 60): 467.2 J/(mol K)
Rotational constants (GHz): 2.180, 0.583, 0.553